Calculated positions (Å), relaxed positions (Å), forces (eV/Å, ±0.009) and work on the way back, half of force times distance (eV), distorted molecules. Atoms in the order of the SMILES, hydrogens last

# Nc1ccc(CS(=O)(=O)O)cc1

atom x y z x0 y0 z0 Fx Fy Fz work
N1 0.282 -3.413 -1.160 0.282 -3.413 -1.160 -0.007 0.018 -0.008 0.000
C2 0.264 -2.047 -0.892 0.264 -2.047 -0.892 -0.015 -0.009 -0.009 0.000
C3 1.317 -1.444 -0.198 1.317 -1.444 -0.198 0.015 -0.035 0.008 0.000
C4 1.274 -0.096 0.117 1.274 -0.096 0.117 0.031 0.046 0.006 0.000
C5 0.182 0.691 -0.251 0.182 0.691 -0.251 -0.152 0.103 -0.101 0.000
C6 0.117 2.142 0.113 0.117 2.142 0.113 -2.312 1.689 -1.974 0.000
S7 -0.392 2.401 1.798 -0.392 2.401 1.798 -0.166 0.112 -0.123 0.000
O8 -0.670 3.778 1.982 -0.670 3.778 1.982 0.018 0.012 0.047 0.000
O9 0.498 1.696 2.661 0.498 1.696 2.661 0.014 -0.004 -0.053 0.000
O10 -1.798 1.665 1.836 -1.798 1.665 1.836 0.019 -0.062 0.032 0.000
C11 -0.869 0.086 -0.936 -0.869 0.086 -0.936 -0.022 -0.076 -0.011 0.000
C12 -0.834 -1.265 -1.256 -0.834 -1.265 -1.256 -0.017 0.029 0.005 0.000
H13 -0.292 -3.697 -1.937 -0.292 -3.697 -1.937 0.008 0.001 0.011 0.000
H14 1.200 -3.820 -1.208 1.200 -3.820 -1.208 0.007 -0.008 0.003 0.000
H15 2.170 -2.041 0.100 2.170 -2.041 0.100 -0.009 0.018 -0.005 0.000
H16 2.092 0.350 0.666 2.092 0.350 0.666 0.001 -0.001 0.001 0.000
H17 -0.739 2.800 -0.621 -0.596 2.690 -0.499 2.634 -1.991 2.280 0.437
H18 1.087 2.634 0.051 1.087 2.634 0.051 -0.072 0.104 -0.105 0.000
H19 -1.644 0.730 2.028 -1.644 0.730 2.028 -0.014 0.044 -0.009 0.000
H20 -1.729 0.677 -1.225 -1.729 0.677 -1.225 0.021 0.008 -0.002 0.000
H21 -1.661 -1.715 -1.789 -1.661 -1.715 -1.789 0.016 0.003 0.006 0.000

Sum of the work: 0.437 eV. Energy above the relaxed shape: 0.535 eV

# CS(=O)(=O)c1cccc(/C=C/C#N)c1

atom x y z x0 y0 z0 Fx Fy Fz work
C1 -2.790 1.950 -0.358 -2.772 1.972 -0.353 0.792 2.613 -0.792 0.034
S2 -1.247 2.305 0.553 -1.267 2.307 0.510 -0.563 0.029 -3.494 0.081
O3 -0.384 3.027 -0.372 -0.397 3.013 -0.384 -0.653 -0.710 1.105 0.003
O4 -1.616 2.837 1.803 -1.608 2.851 1.790 -0.090 0.528 1.552 -0.007
C5 -0.629 0.686 0.742 -0.581 0.697 0.769 1.866 -1.741 0.949 0.048
C6 -0.934 -0.066 1.915 -0.976 -0.040 1.884 -2.547 5.153 -1.769 0.148
C7 -0.487 -1.294 2.020 -0.446 -1.310 2.063 1.884 -2.860 1.136 0.086
C8 0.488 -1.747 1.168 0.466 -1.819 1.146 0.435 -1.493 -1.881 0.070
C9 0.911 -1.037 0.010 0.879 -1.069 0.040 -0.181 -2.237 2.512 0.076
C10 1.885 -1.666 -0.833 1.866 -1.646 -0.873 0.430 2.419 -2.353 0.067
C11 2.445 -1.028 -1.902 2.498 -0.988 -1.858 1.301 -0.623 0.150 0.025
C12 3.493 -1.743 -2.743 3.445 -1.649 -2.696 -13.775 7.789 11.127 0.958
N13 4.252 -2.113 -3.375 4.216 -2.176 -3.382 11.955 -6.156 -9.907 0.013
C14 0.344 0.166 -0.146 0.335 0.205 -0.145 -1.221 4.745 -1.462 0.097
H15 -3.437 1.358 0.209 -3.417 1.368 0.277 -0.845 -0.937 1.076 0.023
H16 -3.298 2.962 -0.562 -3.226 2.942 -0.545 0.929 -1.476 0.268 0.050
H17 -2.534 1.451 -1.287 -2.541 1.468 -1.287 0.066 0.093 -0.089 0.001
H18 -1.633 0.466 2.562 -1.668 0.388 2.594 0.230 -0.683 0.307 0.028
H19 -0.702 -1.911 2.859 -0.737 -1.901 2.919 -0.416 -0.300 0.524 0.022
H20 0.833 -2.787 1.250 0.879 -2.809 1.292 0.018 0.557 0.258 0.000
H21 2.107 -2.658 -0.650 2.104 -2.691 -0.720 0.470 -1.882 0.358 0.018
H22 2.286 0.083 -2.026 2.332 0.061 -2.057 0.328 -1.614 -0.340 0.031
H23 0.655 0.910 -0.944 0.616 0.827 -0.984 -0.413 -1.216 0.767 0.043

Sum of the work: 1.914 eV. Energy above the relaxed shape: 1.892 eV